# Isomers, computed (gas phase, 298.15 K)

## C6H13NOS (±0.19 kcal/mol)

{"isomer": "CS[C@H]1CO[C@H](CN)C1", "enthalpy_above_the_lowest_of_these_kcal_per_mol": 0.0}
{"isomer": "CS[C@H]1CO[C@@H](CN)C1", "enthalpy_above_the_lowest_of_these_kcal_per_mol": 0.7}

## C5H9BrO3S (±0.2 kcal/mol)

{"isomer": "COC(=O)[C@H](Br)C[S@@](C)=O", "enthalpy_above_the_lowest_of_these_kcal_per_mol": 0.0}
{"isomer": "COC(=O)[C@H](Br)C[S@](C)=O", "enthalpy_above_the_lowest_of_these_kcal_per_mol": 0.1}

## C8H12ClN3O (±0.6 kcal/mol)

{"isomer": "CC[C@H](CO)c1cnnc(Cl)c1N", "enthalpy_above_the_lowest_of_these_kcal_per_mol": 0.0}
{"isomer": "CCOCc1cnnc(NC)c1Cl", "enthalpy_above_the_lowest_of_these_kcal_per_mol": 14.5}

## C11H11BN6O4 (±0.9 kcal/mol)

{"isomer": "Cc1nc(C(=O)Nc2cc(B(O)O)ccn2)nnc1/C=N\\O", "enthalpy_above_the_lowest_of_these_kcal_per_mol": 0.0}
{"isomer": "C#COC(=O)n1nnnc1B(OC)OCCc1cncnc1", "enthalpy_above_the_lowest_of_these_kcal_per_mol": 66.0}